Computed positions (Å) and forces (eV/Å, ±0.009), one bond to hydrogen stretched or pressed. Atoms in the order of the SMILES, hydrogens last

| molecule | bond | relaxed length (Å) | length (Å) | force on H, away from its neighbour (eV/Å) | energy above the relaxed shape (eV) |
| --- | --- | --- | --- | --- | --- |
| CC(C)/C=N/OC(=O)CCl | C2–H14 | 1.096 | 1.424 | -4.211 | 0.946 |
| CP(C)N[C@H](C(=O)O)P(C)C | C3–H16 | 1.092 | 1.003 | 3.696 | 0.149 |
| C=C[C@H](OC(=O)COC(C)=O)C(=O)O | C10–H23 | 1.088 | 1.305 | -4.037 | 0.537 |
| C=C/C=C(/C(=O)c1cccs1)c1ccccc1 | C15–H27 | 1.080 | 1.403 | -4.768 | 1.036 |
| C[C@H](CN)CCO | C5–H17 | 1.093 | 1.313 | -3.819 | 0.516 |
| NCCCOc1ccccc1 | C3–H16 | 1.091 | 1.199 | -2.592 | 0.155 |

CC(C)/C=N/OC(=O)CCl

20
positions, forces
C 1.921 -0.302 0.587 0.005 -0.089 0.341
C 0.973 0.612 1.346 -0.014 -0.843 3.081
C 1.422 2.073 1.271 0.006 -0.131 0.403
C -0.443 0.513 0.876 0.067 -0.022 0.406
N -0.754 -0.240 -0.100 0.023 -0.069 -0.011
O -2.149 -0.128 -0.346 0.026 0.027 -0.007
C -2.581 -0.902 -1.387 -0.035 -0.014 -0.009
O -3.738 -0.869 -1.670 0.037 0.010 0.012
C -1.517 -1.737 -2.069 0.010 0.027 -0.002
Cl -2.202 -2.664 -3.402 -0.003 -0.010 -0.008
H 1.964 -0.021 -0.464 -0.049 0.062 -0.014
H 2.923 -0.221 1.005 -0.014 0.003 -0.019
H 1.605 -1.341 0.642 -0.001 0.009 -0.001
H 0.962 0.232 2.718 -0.039 1.113 -4.062
H 2.421 2.179 1.690 -0.025 0.011 -0.019
H 0.750 2.728 1.825 0.014 -0.012 -0.023
H 1.449 2.409 0.235 -0.026 -0.066 -0.060
H -1.208 1.109 1.370 0.020 0.011 -0.015
H -1.072 -2.422 -1.355 0.009 -0.007 0.007
H -0.729 -1.096 -2.453 -0.012 -0.007 -0.001

CP(C)N[C@H](C(=O)O)P(C)C

26
positions, forces
C 2.465 -0.412 1.737 -0.013 0.012 -0.016
P 0.632 -0.399 1.878 -0.010 -0.089 0.022
C 0.447 1.191 2.757 -1.628 -2.562 1.776
N 0.109 0.107 0.328 0.013 0.036 -0.022
C -0.200 -0.916 -0.646 0.008 0.019 0.003
C 0.975 -1.212 -1.544 -0.028 0.004 0.018
O 1.860 -0.429 -1.784 0.030 0.026 -0.008
O 0.917 -2.439 -2.086 -0.043 -0.025 0.025
P -1.679 -0.519 -1.752 0.008 -0.003 -0.009
C -2.893 -0.200 -0.418 0.007 -0.007 0.008
C -1.254 1.212 -2.188 0.002 0.003 0.013
H 2.846 0.526 1.329 0.009 -0.010 0.001
H 2.902 -0.578 2.722 0.005 0.002 0.012
H 2.780 -1.228 1.087 -0.002 0.007 0.001
H -0.611 1.426 2.867 0.003 -0.061 0.034
H 0.903 1.939 2.268 1.685 2.734 -1.829
H 0.888 1.104 3.751 -0.045 -0.053 0.011
H 0.665 0.842 -0.095 -0.015 -0.024 0.005
H -0.481 -1.837 -0.131 -0.001 -0.013 0.003
H 1.669 -2.513 -2.685 0.036 -0.001 -0.034
H -2.473 0.457 0.342 -0.003 0.002 0.002
H -3.777 0.263 -0.855 -0.010 0.004 -0.008
H -3.194 -1.141 0.039 -0.002 -0.001 0.001
H -2.079 1.633 -2.762 0.000 0.005 0.000
H -1.092 1.826 -1.301 -0.003 -0.007 -0.012
H -0.363 1.232 -2.814 0.001 0.000 0.003

C=C[C@H](OC(=O)COC(C)=O)C(=O)O

24
positions, forces
C 1.599 3.094 -1.272 0.010 0.011 -0.009
C 0.294 2.892 -1.418 -0.003 0.000 0.000
C -0.408 1.610 -1.086 0.000 -0.001 0.006
O 0.517 0.690 -0.538 0.006 0.013 -0.008
C -0.040 -0.408 0.008 0.034 -0.024 0.005
O -1.218 -0.591 0.120 -0.024 0.002 0.004
C 1.051 -1.368 0.422 -0.010 0.009 0.032
O 0.523 -2.436 1.183 0.032 0.014 -0.030
C 0.110 -2.078 2.421 -0.201 -0.120 -0.167
C -0.528 -3.234 3.125 -2.697 -1.063 -1.862
O 0.257 -0.969 2.861 0.002 0.007 0.064
C -1.027 1.011 -2.342 0.019 -0.055 -0.029
O -0.647 0.020 -2.898 -0.015 0.049 0.028
O -2.053 1.770 -2.761 -0.005 0.008 0.004
H 2.249 2.322 -0.890 0.003 0.001 0.005
H 2.036 4.046 -1.534 -0.005 -0.008 0.008
H -0.352 3.669 -1.806 -0.007 0.004 -0.004
H -1.219 1.790 -0.378 0.002 -0.002 -0.003
H 1.816 -0.824 0.971 0.001 -0.003 -0.008
H 1.480 -1.807 -0.475 0.003 -0.007 -0.001
H 0.182 -4.055 3.199 -0.149 -0.081 -0.114
H -0.848 -2.923 4.112 -0.154 -0.041 -0.063
H -1.549 -3.649 2.426 3.160 1.293 2.154
H -2.394 1.357 -3.564 -0.003 -0.004 -0.008

C=C/C=C(/C(=O)c1cccs1)c1ccccc1

29
positions, forces
C 3.876 0.334 -2.366 0.012 0.010 -0.009
C 2.725 0.532 -1.708 -0.001 -0.001 -0.017
C 2.334 -0.288 -0.580 -0.004 -0.003 0.028
C 1.168 -0.214 0.096 -0.009 -0.015 0.010
C 1.041 -1.113 1.289 -0.032 0.006 -0.019
O 2.029 -1.452 1.922 0.028 -0.007 0.020
C -0.283 -1.624 1.686 -0.003 0.007 -0.009
C -1.499 -1.608 1.040 0.018 -0.010 0.023
C -2.504 -2.295 1.758 0.000 -0.019 0.043
C -2.034 -2.812 2.938 0.020 0.036 -0.055
S -0.377 -2.488 3.173 -0.001 -0.003 -0.011
C 0.072 0.713 -0.259 0.009 0.009 -0.011
C -0.456 1.573 0.708 0.003 -0.041 -0.097
C -1.485 2.450 0.391 -0.238 0.245 0.001
C -2.008 2.476 -0.899 -3.058 2.570 -0.861
C -1.495 1.621 -1.868 -0.269 0.183 -0.203
C -0.461 0.746 -1.550 0.024 0.019 0.109
H 4.549 -0.464 -2.084 0.004 -0.008 0.004
H 4.166 0.963 -3.194 -0.002 0.001 0.001
H 2.066 1.336 -2.007 -0.002 0.010 -0.004
H 3.061 -1.009 -0.223 0.002 -0.006 -0.004
H -1.662 -1.126 0.089 -0.004 0.009 -0.013
H -3.524 -2.401 1.424 -0.005 0.003 -0.004
H -2.584 -3.367 3.677 -0.019 -0.016 0.020
H -0.055 1.551 1.714 -0.021 0.020 -0.002
H -1.876 3.114 1.148 0.001 -0.011 0.008
H -3.054 3.356 -1.213 3.559 -2.993 1.055
H -1.902 1.630 -2.869 0.012 -0.014 0.004
H -0.074 0.069 -2.300 -0.022 0.019 -0.005

C[C@H](CN)CCO

20
positions, forces
C 1.755 1.237 -0.451 -0.013 0.015 0.003
C 0.384 0.598 -0.245 0.213 -0.184 0.131
C 0.099 0.527 1.254 -0.025 0.037 0.003
N -1.323 0.303 1.543 0.003 -0.015 0.010
C 0.342 -0.751 -0.972 1.963 -1.989 1.444
C -1.010 -1.441 -1.101 0.188 -0.206 0.185
O -1.458 -2.060 0.084 -0.051 0.022 -0.061
H 2.532 0.626 0.012 -0.015 -0.008 0.000
H 1.803 2.231 -0.008 -0.006 0.002 -0.004
H 1.990 1.324 -1.511 0.002 0.000 -0.004
H -0.371 1.254 -0.697 -0.019 -0.037 -0.037
H 0.466 1.447 1.720 -0.003 0.003 -0.006
H 0.662 -0.302 1.685 0.009 -0.013 -0.016
H -1.472 0.241 2.542 -0.001 0.008 -0.011
H -1.869 1.089 1.216 -0.004 0.007 0.002
H 0.719 -0.585 -1.986 0.129 -0.110 0.070
H 1.176 -1.581 -0.389 -2.411 2.416 -1.713
H -0.929 -2.232 -1.846 -0.003 0.009 0.000
H -1.752 -0.722 -1.473 0.037 0.045 0.001
H -1.602 -1.337 0.719 0.006 0.000 0.004

NCCCOc1ccccc1

24
positions, forces
N -2.258 -0.116 2.412 0.015 -0.001 0.013
C -1.707 -1.445 2.135 -0.135 0.014 -0.008
C -1.856 -1.790 0.661 -2.218 -0.133 -0.490
C -1.219 -0.770 -0.255 -0.124 0.011 -0.064
O 0.154 -0.666 0.097 0.016 -0.026 0.029
C 0.918 0.210 -0.611 -0.005 0.009 -0.002
C 2.265 0.270 -0.248 -0.008 -0.025 0.018
C 3.122 1.133 -0.908 0.039 0.014 -0.002
C 2.652 1.949 -1.936 0.022 0.005 0.001
C 1.315 1.884 -2.292 -0.005 0.029 -0.018
C 0.438 1.020 -1.636 -0.036 -0.014 -0.007
H -1.596 0.597 2.133 -0.004 -0.002 0.000
H -2.393 0.003 3.407 0.008 -0.003 -0.001
H -0.657 -1.539 2.423 0.008 -0.011 -0.031
H -2.272 -2.170 2.721 0.014 0.014 -0.010
H -3.021 -1.848 0.384 2.525 0.132 0.572
H -1.413 -2.770 0.472 -0.091 -0.006 -0.020
H -1.311 -1.080 -1.299 0.000 0.000 0.005
H -1.707 0.201 -0.142 -0.001 0.010 0.002
H 2.614 -0.371 0.549 0.000 0.003 0.001
H 4.165 1.170 -0.620 -0.028 0.000 -0.006
H 3.323 2.622 -2.449 -0.007 -0.008 0.003
H 0.936 2.511 -3.087 0.002 -0.011 0.009
H -0.599 0.988 -1.933 0.017 0.000 0.005